Computed isomers (isolated molecules, 298.15 K):

**C7H15N3O2 (±0.9 kJ/mol)**

isomer	ΔH relative to the lowest isomer listed (kJ/mol)
N[C@@H]1C[C@H](/C=N/O)CN[C@@H]1CO	7
N[C@@H]1C[C@@H](/C=N\O)CN[C@H]1CO	4
N[C@@H]1C[C@@H](/C=N\O)CN[C@@H]1CO	0

**C6H9NO4 (±0.9 kJ/mol)**

isomer	ΔH relative to the lowest isomer listed (kJ/mol)
COC/C=C\[C@@H](C=O)[N+](=O)[O-]	4
COC/C=C/[C@@H](C=O)[N+](=O)[O-]	0

**C10H15BrN4O2S (±1.2 kJ/mol)**

isomer	ΔH relative to the lowest isomer listed (kJ/mol)
CN(c1ncn[nH]1)[C@@H]1C[C@@H](O)CS[C@@H](C=O)[C@H]1Br	10
CN(c1ncn[nH]1)[C@@H]1C[C@@H](O)CS[C@H](C=O)[C@H]1Br	0
CN(c1ncn[nH]1)[C@@H]1C[C@@H](O)CS[C@H](C=O)[C@@H]1Br	16
CN(c1ncn[nH]1)[C@@H]1C[C@@H](O)CS[C@@H](C=O)[C@@H]1Br	0

**C10H13NO (±2 kJ/mol)**

isomer	ΔH relative to the lowest isomer listed (kJ/mol)
C=C/C=C(\C#N)C(=O)C(C)(C)C	177
NC(=O)CCCc1ccccc1	0
CO/C(C)=N/Cc1ccccc1	122
CCOc1ccc2c(c1)NCC2	105
COCc1cccnc1C1CC1	212

**C6H9ClN2O (±1.9 kJ/mol)**

isomer	ΔH relative to the lowest isomer listed (kJ/mol)
CC(=O)N[C@@H](Cl)CCC#N	0
CC(=O)NC[C@@H](C#N)CCl	13

**C18H19N3O3 (±1.4 kJ/mol)**

isomer	ΔH relative to the lowest isomer listed (kJ/mol)
C#Cc1cccc(C(C)(C)C)c1/C(=N\OC)C(=O)Oc1cnc[nH]1	0
C#Cc1cccc(C(C)(C)C)c1/C(=N/OC)C(=O)Oc1cnc[nH]1	15